## Computed conformers of C=C[C@@H](CC#N)OC/C=C\CC (gas phase, atoms numbered as in the SMILES, hydrogens last, from a machine-learned potential, ±0.004 eV)

conformer: shape, energy above the lowest (eV)
- 1: C1-C2-C3-C4 121°; C2-C3-C4-C5 -175°; C2-C3-O7-C8 73°; C3-O7-C8-C9 63°; O7-C8-C9-C10 63°, 0.000
- 2: C1-C2-C3-C4 120°; C2-C3-C4-C5 -176°; C2-C3-O7-C8 78°; C3-O7-C8-C9 179°; O7-C8-C9-C10 -68°, 0.006
- 3: C1-C2-C3-C4 115°; C2-C3-C4-C5 -64°; C2-C3-O7-C8 71°; C3-O7-C8-C9 179°; O7-C8-C9-C10 128°, 0.026
- 4: C1-C2-C3-C4 113°; C2-C3-C4-C5 -176°; C2-C3-O7-C8 138°; C3-O7-C8-C9 -66°; O7-C8-C9-C10 117°, 0.041
- 5: C1-C2-C3-C4 117°; C2-C3-C4-C5 56°; C2-C3-O7-C8 67°; C3-O7-C8-C9 -179°; O7-C8-C9-C10 -119°, 0.050